# Conformers, calculated (isolated molecules, atoms numbered as in the SMILES, hydrogens last, machine-learned potential, ±0.004 eV)

## N#C[C@]1(Nc2nnco2)C[C@@H](O)N[C@@H](CNB(O)O)N1

conformer	shape	energy above the lowest (eV)
1	C2-C3-N4-C5 -50°; C3-N4-C5-N6 143°; C10-C11-O12-H26 71°; N13-C14-C15-N16 62°; C14-C15-N16-B17 -93°; C2 on C3 axial; N4 on C3 equatorial; O12 on C11 equatorial; C15 on C14 equatorial	0.000
2	C2-C3-N4-C5 169°; C3-N4-C5-N6 13°; C10-C11-O12-H26 -84°; N13-C14-C15-N16 69°; C14-C15-N16-B17 94°; C2 on C3 axial; N4 on C3 equatorial; O12 on C11 equatorial; C15 on C14 equatorial; hydrogen bond N20-H···N6 2.25 Å	0.003
3	C2-C3-N4-C5 -65°; C3-N4-C5-N6 11°; C10-C11-O12-H26 -81°; N13-C14-C15-N16 63°; C14-C15-N16-B17 94°; C2 on C3 axial; N4 on C3 equatorial; O12 on C11 equatorial; C15 on C14 equatorial	0.152
4	C2-C3-N4-C5 -164°; C3-N4-C5-N6 129°; C10-C11-O12-H26 69°; N13-C14-C15-N16 55°; C14-C15-N16-B17 -92°; C2 on C3 axial; N4 on C3 equatorial; O12 on C11 equatorial; C15 on C14 equatorial	0.156
5	C2-C3-N4-C5 -65°; C3-N4-C5-N6 13°; C10-C11-O12-H26 -82°; N13-C14-C15-N16 -65°; C14-C15-N16-B17 123°; C2 on C3 axial; N4 on C3 equatorial; O12 on C11 equatorial; C15 on C14 equatorial	0.158

## C[Si](C)(C)/C=C\[C@H](C=O)CF

conformer	shape	energy above the lowest (eV)
1	C1-Si2-C5-C6 59°; C5-C6-C7-C8 -110°; C6-C7-C8-O9 -117°; C6-C7-C10-F11 -66°	0.000
2	C1-Si2-C5-C6 -175°; C5-C6-C7-C8 -137°; C6-C7-C8-O9 -10°; C6-C7-C10-F11 -179°	0.042
3	C1-Si2-C5-C6 -27°; C5-C6-C7-C8 -82°; C6-C7-C8-O9 115°; C6-C7-C10-F11 61°	0.044
4	C1-Si2-C5-C6 -137°; C5-C6-C7-C8 -78°; C6-C7-C8-O9 33°; C6-C7-C10-F11 63°	0.063
5	C1-Si2-C5-C6 165°; C5-C6-C7-C8 41°; C6-C7-C8-O9 -129°; C6-C7-C10-F11 -62°	0.096